# Proton affinities of CS(=O)(=O)C=CN=[N+]=[N-] (calculated, gas phase, 298.15 K, ±0.02 eV)

ion formed: atom, proton affinity (eV)
CS(=O)(=[OH+])C=CN=[N+]=[N-]: O, 8.530